## Bonds broken and formed, calculated (gas phase, 298.15 K, bond dissociation enthalpies in kJ/mol, from a machine-learned potential, ±3 kJ/mol)

CSCOC(=O)OCOc1ccccc1 + [H][H] -> COc1ccccc1 + CSCOC(=O)O: ΔH -54.8 kJ/mol
  broken: C-O in CSCOC(=O)OCOc1ccccc1 376.0, H-H in [H][H] 435.4
  formed: C-H in COc1ccccc1 408.1, O-H in CSCOC(=O)O 458.1